Bond strengths (calculated, isolated molecules, 298.15 K, machine-learned potential, ±0.5 kcal/mol)

O=C(CCc1ccccc1)NCF

bond	radicals formed	bond dissociation enthalpy (kcal/mol)
C-C	O=[C]NCF + [CH2]Cc1ccccc1	88.7
C-C	[CH2]C(=O)NCF + [CH2]c1ccccc1	73.8
C-C	[CH2]CC(=O)NCF + [c]1ccccc1	102.5
C-N	O=[C]CCc1ccccc1 + [NH]CF	95.0
C-N	[NH]C(=O)CCc1ccccc1 + [CH2]F	100.2
C-F	[CH2]NC(=O)CCc1ccccc1 + [F]	107.9
C-H	O=C([CH]Cc1ccccc1)NCF + [H]	93.2
C-H	O=C(C[CH]c1ccccc1)NCF + [H]	86.9
C-H	O=C(CCc1[c]cccc1)NCF + [H]	111.1
C-H	O=C(CCc1c[c]ccc1)NCF + [H]	111.3
C-H	O=C(CCc1cc[c]cc1)NCF + [H]	111.6
N-H	O=C(CCc1ccccc1)[N]CF + [H]	108.5
C-H	O=C(CCc1ccccc1)N[CH]F + [H]	97.7

O=CCO[SiH3]

bond	radicals formed	bond dissociation enthalpy (kcal/mol)
C-C	[CH]=O + [CH2]O[SiH3]	79.8
C-O	[CH2]C=O + [O][SiH3]	87.9
O-Si	[O]CC=O + [SiH3]	113.0
C-H	O=[C]CO[SiH3] + [H]	90.0
C-H	O=C[CH]O[SiH3] + [H]	79.9
Si-H	O=CCO[SiH2] + [H]	92.5

CC(O)C(F)(F)F

bond	radicals formed	bond dissociation enthalpy (kcal/mol)
C-C	[CH3] + O[CH]C(F)(F)F	89.1
C-O	C[CH]C(F)(F)F + [OH]	95.5
C-C	C[CH]O + F[C](F)F	96.2
C-F	CC(O)[C](F)F + [F]	127.8
C-H	[CH2]C(O)C(F)(F)F + [H]	103.7
C-H	C[C](O)C(F)(F)F + [H]	95.1
O-H	CC([O])C(F)(F)F + [H]	108.4

COCC(=O)CC(C)=O

bond	radicals formed	bond dissociation enthalpy (kcal/mol)
C-O	[CH3] + CC(=O)CC(=O)C[O]	83.1
C-O	C[O] + [CH2]C(=O)CC(C)=O	79.2
C-C	[CH2]OC + CC(=O)C[C]=O	80.8
C-C	COC[C]=O + [CH2]C(C)=O	78.4
C-C	[CH2]C(=O)COC + C[C]=O	77.1
C-C	COCC(=O)C[C]=O + [CH3]	85.3
C-H	[CH2]OCC(=O)CC(C)=O + [H]	97.1
C-H	CO[CH]C(=O)CC(C)=O + [H]	85.1
C-H	COCC(=O)[CH]C(C)=O + [H]	92.4
C-H	[CH2]C(=O)CC(=O)COC + [H]	96.7

CCC1COCOC1

bond	radicals formed	bond dissociation enthalpy (kcal/mol)
C-C	[CH3] + [CH2]C1COCOC1	89.0
C-C	[CH2]C + [CH]1COCOC1	90.3
C-H	[CH2]CC1COCOC1 + [H]	101.0
C-H	C[CH]C1COCOC1 + [H]	98.4
C-H	CC[C]1COCOC1 + [H]	99.9
C-H	CCC1[CH]OCOC1 + [H]	96.4
C-H	CCC1CO[CH]OC1 + [H]	96.0

CC(=O)OCC(C)OC(=O)CS(C)=O

bond	radicals formed	bond dissociation enthalpy (kcal/mol)
C-C	[CH3] + CC(CO[C]=O)OC(=O)CS(C)=O	96.6
C-O	C[C]=O + CC(C[O])OC(=O)CS(C)=O	100.7
C-O	CC([O])=O + [CH2]C(C)OC(=O)CS(C)=O	91.0
C-C	[CH2]OC(C)=O + C[CH]OC(=O)CS(C)=O	90.5
C-C	CC(=O)OC[CH]OC(=O)CS(C)=O + [CH3]	91.2
C-O	C[CH]COC(C)=O + CS(=O)CC([O])=O	94.4
C-O	CC(=O)OCC(C)[O] + CS(=O)C[C]=O	103.7
C-C	CC(=O)OCC(C)O[C]=O + [CH2]S(C)=O	92.1
C-S	[CH2]C(=O)OC(C)COC(C)=O + C[S]=O	49.4
C-S	CC(=O)OCC(C)OC(=O)C[S]=O + [CH3]	56.5
C-H	[CH2]C(=O)OCC(C)OC(=O)CS(C)=O + [H]	99.4
C-H	CC(=O)O[CH]C(C)OC(=O)CS(C)=O + [H]	99.7
C-H	C[C](COC(C)=O)OC(=O)CS(C)=O + [H]	101.2
C-H	[CH2]C(COC(C)=O)OC(=O)CS(C)=O + [H]	103.3
C-H	CC(=O)OCC(C)OC(=O)[CH]S(C)=O + [H]	96.0
C-H	[CH2]S(=O)CC(=O)OC(C)COC(C)=O + [H]	103.1